Distorted molecules: computed positions (pm), displacements from the relaxed shape (pm), forces (nN, ±0.014) and work on the way back, half of force times distance (zJ); atoms in the order of the SMILES, hydrogens last

C=C[C@H](CCl)OC(=O)CC(F)(F)F:

21
positions, displacements, forces, work
C -140.9 -232.1 96.2 1.1 -1.7 3.1 0.207 -1.705 0.524 -2
C -159.2 -113.0 46.4 -1.6 -4.9 3.4 -1.735 4.849 -3.177 16
C -99.0 12.2 101.8 -4.9 -0.6 -2.3 0.908 -0.450 0.502 3
C -198.1 118.6 136.2 -1.1 0.0 -0.2 0.907 0.224 -1.427 0
Cl -120.5 253.8 213.4 2.4 -4.3 -4.9 0.679 1.284 0.624 3
O -6.9 71.7 10.7 -2.8 -0.7 2.4 -0.498 0.257 -1.005 1
C 117.6 24.0 15.7 -3.9 -1.1 6.3 -2.127 11.252 -10.058 34
O 163.0 -57.0 77.0 -0.6 0.3 -8.9 4.417 -11.864 10.111 48
C 207.2 92.1 -88.9 3.4 1.6 10.3 -11.050 0.825 -5.772 48
C 199.9 4.2 -219.9 0.3 -6.7 7.5 -3.444 8.387 -2.867 39
F 66.9 2.8 -276.3 -8.1 4.3 -2.0 3.888 -1.059 2.556 21
F 268.9 73.7 -320.6 -3.2 2.1 1.4 -0.628 -1.863 2.178 -1
F 247.8 -111.2 -207.6 -1.0 0.7 4.0 0.711 -3.667 -0.057 2
H -186.9 -319.2 50.8 1.8 -3.0 3.5 0.262 0.018 0.427 -1
H -76.2 -239.9 183.0 4.5 7.3 2.3 -0.225 -0.590 -0.194 3
H -220.2 -80.6 -43.4 -3.5 10.9 2.9 0.806 -2.096 1.373 11
H -38.2 -8.9 186.3 -0.6 5.4 -6.7 0.254 -0.717 1.916 8
H -268.4 82.6 202.9 3.5 5.3 -0.4 -2.145 -1.432 2.171 8
H -251.2 155.0 50.8 -6.6 -0.3 4.8 -0.194 0.289 -1.100 2
H 164.9 193.8 -118.6 -1.4 3.7 2.2 1.186 -2.212 0.584 4
H 302.1 96.0 -66.8 -5.2 0.9 -0.2 7.820 0.276 2.693 20

Sum of the work: 267 zJ. Energy above the relaxed shape: 264 zJ

C/N=C(/CN(C)C)c1ccc([N+](=O)[O-])cc1:

31
positions, displacements, forces, work
C -70.1 258.1 163.1 0.0 0.0 0.0 -0.055 -0.027 0.029 0
N -28.6 237.2 25.5 0.0 0.0 0.0 0.109 -0.171 0.115 0
C 13.0 123.3 -13.7 0.0 0.0 0.0 -0.396 -0.312 -0.394 0
C 50.2 108.7 -159.4 0.0 0.0 0.0 0.017 -0.047 0.002 0
N -47.3 28.0 -231.6 0.0 0.0 0.0 -0.051 0.024 -0.013 0
C -171.6 101.2 -250.2 0.0 0.0 0.0 0.012 -0.064 0.010 0
C 6.3 -13.1 -360.2 0.0 0.0 0.0 -0.029 0.032 0.017 0
C 31.7 2.8 72.7 0.0 0.0 0.0 4.465 4.992 3.272 0
C -23.0 -115.4 63.5 13.5 0.9 16.9 -11.974 0.023 -14.954 207
C -16.4 -227.8 127.0 0.0 0.0 0.0 2.553 -5.338 5.805 0
C 73.6 -219.0 231.8 0.0 0.0 0.0 0.463 -1.055 1.095 0
N 95.6 -337.0 316.5 0.0 0.0 0.0 0.224 0.069 0.201 0
O 175.9 -326.9 408.0 0.0 0.0 0.0 0.045 -0.053 0.091 0
O 32.4 -438.2 290.1 0.0 0.0 0.0 -0.063 0.009 -0.071 0
C 143.8 -102.8 259.7 0.0 0.0 0.0 0.055 -0.030 0.082 0
C 121.8 8.2 179.5 0.0 0.0 0.0 0.956 1.277 0.498 0
H 4.0 320.8 212.8 0.0 0.0 0.0 0.002 0.003 -0.006 0
H -83.7 166.6 221.2 0.0 0.0 0.0 -0.002 0.025 -0.013 0
H -163.5 314.0 161.8 0.0 0.0 0.0 0.020 -0.019 -0.007 0
H 60.2 209.5 -201.9 0.0 0.0 0.0 0.011 0.017 0.002 0
H 146.8 58.3 -166.3 0.0 0.0 0.0 0.013 -0.006 0.004 0
H -211.5 132.4 -153.9 0.0 0.0 0.0 -0.007 -0.002 0.011 0
H -157.7 191.2 -311.9 0.0 0.0 0.0 0.014 0.016 -0.014 0
H -244.4 36.5 -298.8 0.0 0.0 0.0 0.017 0.017 0.004 0
H 29.8 72.7 -425.0 0.0 0.0 0.0 0.007 0.003 0.001 0
H 97.1 -71.2 -345.4 0.0 0.0 0.0 0.026 -0.023 -0.002 0
H -66.7 -75.5 -411.6 0.0 0.0 0.0 0.003 0.011 0.008 0
H -104.1 -120.9 -37.3 0.0 0.0 0.0 3.613 0.247 4.503 0
H -68.7 -320.4 109.2 0.0 0.0 0.0 -0.157 0.406 -0.409 0
H 213.3 -100.5 342.2 0.0 0.0 0.0 -0.037 -0.013 -0.036 0
H 175.3 100.0 199.4 0.0 0.0 0.0 0.145 -0.011 0.169 0

Sum of the work: 207 zJ. Energy above the relaxed shape: 226 zJ